Geometry, computed (isolated molecules, Å, at the energy minimum):

16
C7H6ClNO
C 0.8878 0.1739 -0.1091
H 2.1719 0.8120 1.4570
C 1.4499 -2.1224 2.4857
C -2.4178 0.7266 -1.5525
C -1.0344 0.5198 -1.0765
C -0.5105 0.2271 0.1375
H -1.0289 0.0629 1.0641
H 2.9125 -0.2739 0.2931
H 1.2328 -2.9351 3.1329
O -0.0552 0.6330 -1.9902
Cl -2.8015 2.4682 -1.7032
C 1.7102 -1.2057 1.7495
H -2.5608 0.2859 -2.5338
C 2.0014 -0.0842 0.8582
N 1.1664 0.4093 -1.3653
H -3.1238 0.3027 -0.8472

Structure: C#CCc1cc(CCl)on1

18
C7H8N2O
C -0.7063 0.6281 2.4602
H 0.8534 -0.1457 3.5176
H -1.0920 -1.1479 -2.7486
C 0.6279 0.0122 -2.9992
C -0.4940 -0.0783 1.1628
N 0.0809 -1.8648 -0.0461
H -0.7992 1.2710 -0.5338
N 0.4882 0.7688 3.2862
C -0.5505 0.3040 -0.1365
H -1.1079 1.6167 2.2462
H -1.4581 0.0920 3.0389
C -0.1804 -0.8683 -0.8506
O -0.1234 -1.3702 1.2416
C -0.0862 -1.0751 -2.3313
C 1.2052 0.9220 -3.5372
H 1.2134 1.2454 2.7660
H 0.4109 -2.0261 -2.5163
H 1.7181 1.7163 -4.0198

Structure: C#CCc1cc(CN)on1